Heats of reaction, calculated (gas phase, 298.15 K, ±0.03 eV):

| reaction | type | ΔH (eV) | Gibbs energy of reaction (eV) |
| --- | --- | --- | --- |
| O=COCCOc1ccccc1 + ClCl ⇌ O=COCC(Cl)Oc1ccccc1 + Cl | chlorination of a saturated carbon | -1.343 | -1.308 |
| O=COCCOc1ccccc1 + O[N+](=O)[O-] ⇌ O=COCCOc1cccc([N+](=O)[O-])c1 + O | nitration of the aromatic ring with nitric acid | -1.329 | -1.260 |
| O=COCCOc1ccccc1 + C ⇌ CCOC=O + COc1ccccc1 | exchange of groups with methane | 0.159 | 0.046 |
| O=COCCOc1ccccc1 + C ⇌ CCOc1ccccc1 + COC=O | exchange of groups with methane | 0.143 | 0.031 |
| O=COCCS + OO ⇌ O=C(O)OCCS + O | oxidation of the C(=O)-H group with hydrogen peroxide | -3.528 | -3.471 |
| O=COCCS + O ⇌ O=CO + OCCS | hydrolysis of the C(=O)-O bond | 0.122 | 0.082 |
| O=COCCS + ClCl ⇌ O=COC(Cl)CS + Cl | chlorination of a saturated carbon | -1.296 | -1.265 |
| O=COCCS + ClCl ⇌ O=COCC(S)Cl + Cl | chlorination of a saturated carbon | -1.173 | -1.137 |
| O=COCC[N+](=O)[O-] + C ⇌ CCOC=O + C[N+](=O)[O-] | exchange of groups with methane | 0.089 | -0.038 |
| O=COCC[N+](=O)[O-] + C ⇌ CC[N+](=O)[O-] + COC=O | exchange of groups with methane | 0.124 | 0.016 |
| O=COCC[N+](=O)[O-] + ClCl ⇌ O=COC(Cl)C[N+](=O)[O-] + Cl | chlorination of a saturated carbon | -1.198 | -1.175 |
| O=COCC[N+](=O)[O-] + OO ⇌ O=C(O)OCC[N+](=O)[O-] + O | oxidation of the C(=O)-H group with hydrogen peroxide | -3.517 | -3.455 |